Conformers of C=Cc1cc(SC)cc(C(C)C)n1, computed (gas phase, atoms numbered as in the SMILES, hydrogens last, ±0.004 eV)

conformer,shape,ΔE (eV)
1,C1-C2-C3-C4 -179°; C4-C5-S6-C7 -180°; C8-C9-C10-C11 123°,0.000
2,C1-C2-C3-C4 -180°; C4-C5-S6-C7 3°; C8-C9-C10-C11 -119°,0.001
3,C1-C2-C3-C4 -5°; C4-C5-S6-C7 0°; C8-C9-C10-C11 -119°,0.031
4,C1-C2-C3-C4 -179°; C4-C5-S6-C7 177°; C8-C9-C10-C11 52°,0.035
5,C1-C2-C3-C4 179°; C4-C5-S6-C7 1°; C8-C9-C10-C11 -55°,0.042